## Calculated vibrations of CN(C)COC(=O)/C=C/[SiH3], C6H13NO2Si (isolated molecules, harmonic)

Vibrational wavenumbers, cm⁻¹: 37, 55, 78, 98, 132, 147, 159, 230, 240, 247, 270, 304, 374, 407, 472, 579, 612, 646, 699, 732, 809, 855, 878, 881, 946, 952, 957, 970, 1027, 1066, 1078, 1103, 1126, 1181, 1195, 1247, 1268, 1332, 1359, 1382, 1415, 1448, 1470, 1487, 1500, 1508, 1514, 1531, 1656, 1776, 2256, 2257, 2262, 2978, 2990, 3084, 3086, 3102, 3126, 3137, 3143, 3173, 3182
Zero-point energy: 486 kJ/mol
Entropy at 298.15 K (vibrations below 60 cm^-1 counted as 60): 466.2 J/(mol K)
Rotational constants (GHz): 2.744, 0.419, 0.406